Conformers (computed, gas phase, atoms numbered as in the SMILES, hydrogens last, from a machine-learned potential, ±0.4 kJ/mol)

CS/C(=N/O)n1cc(Br)nc1/C=C\NNCN:

{"conformer": "1", "shape": "C1-S2-C3-N4 -5°; C3-N4-O5-H21 -179°; S2-C3-N6-C7 -58°; N10-C11-C12-C13 0°; C12-C13-N14-N15 155°; hydrogen bond N14-H···N10 1.99 Å", "energy_above_the_lowest_kj_per_mol": 0.0}
{"conformer": "2", "shape": "C1-S2-C3-N4 -5°; C3-N4-O5-H21 -178°; S2-C3-N6-C7 115°; N10-C11-C12-C13 -1°; C12-C13-N14-N15 164°; hydrogen bond N14-H···N10 2.01 Å", "energy_above_the_lowest_kj_per_mol": 4.0}
{"conformer": "3", "shape": "C1-S2-C3-N4 -141°; C3-N4-O5-H21 178°; S2-C3-N6-C7 54°; N10-C11-C12-C13 -2°; C12-C13-N14-N15 160°; hydrogen bond N14-H···N10 2.02 Å", "energy_above_the_lowest_kj_per_mol": 5.5}
{"conformer": "4", "shape": "C1-S2-C3-N4 -5°; C3-N4-O5-H21 -178°; S2-C3-N6-C7 114°; N10-C11-C12-C13 -1°; C12-C13-N14-N15 -170°; hydrogen bond N14-H···N10 2.01 Å", "energy_above_the_lowest_kj_per_mol": 7.3}
{"conformer": "5", "shape": "C1-S2-C3-N4 6°; C3-N4-O5-H21 178°; S2-C3-N6-C7 -115°; N10-C11-C12-C13 1°; C12-C13-N14-N15 164°; hydrogen bond N14-H···N10 2.01 Å", "energy_above_the_lowest_kj_per_mol": 10.1}

CS/C(=N\O)n1cc(Br)nc1/C=C/NNCN:

{"conformer": "1", "shape": "C1-S2-C3-N4 45°; C3-N4-O5-H21 179°; S2-C3-N6-C7 -119°; N10-C11-C12-C13 7°; C12-C13-N14-N15 -16°", "energy_above_the_lowest_kj_per_mol": 0.0}
{"conformer": "2", "shape": "C1-S2-C3-N4 -39°; C3-N4-O5-H21 -178°; S2-C3-N6-C7 -49°; N10-C11-C12-C13 -1°; C12-C13-N14-N15 -14°", "energy_above_the_lowest_kj_per_mol": 1.7}
{"conformer": "3", "shape": "C1-S2-C3-N4 -39°; C3-N4-O5-H21 -179°; S2-C3-N6-C7 -52°; N10-C11-C12-C13 -1°; C12-C13-N14-N15 -16°", "energy_above_the_lowest_kj_per_mol": 7.3}
{"conformer": "4", "shape": "C1-S2-C3-N4 -142°; C3-N4-O5-H21 11°; S2-C3-N6-C7 -117°; N10-C11-C12-C13 10°; C12-C13-N14-N15 13°", "energy_above_the_lowest_kj_per_mol": 7.8}

CS/C(=N\OCCO)c1nn[nH]n1:

{"conformer": "1", "shape": "C1-S2-C3-N4 -170°; C3-N4-O5-C6 171°; N4-O5-C6-C7 -76°; O5-C6-C7-O8 -59°; C6-C7-O8-H21 52°", "energy_above_the_lowest_kj_per_mol": 0.0}
{"conformer": "2", "shape": "C1-S2-C3-N4 38°; C3-N4-O5-C6 178°; N4-O5-C6-C7 -59°; O5-C6-C7-O8 82°; C6-C7-O8-H21 -54°; hydrogen bond O8-H···N4 2.16 Å", "energy_above_the_lowest_kj_per_mol": 5.8}
{"conformer": "3", "shape": "C1-S2-C3-N4 -35°; C3-N4-O5-C6 -176°; N4-O5-C6-C7 -57°; O5-C6-C7-O8 82°; C6-C7-O8-H21 -49°; hydrogen bond O8-H···N4 2.10 Å", "energy_above_the_lowest_kj_per_mol": 8.3}
{"conformer": "4", "shape": "C1-S2-C3-N4 -43°; C3-N4-O5-C6 -177°; N4-O5-C6-C7 170°; O5-C6-C7-O8 -64°; C6-C7-O8-H21 52°", "energy_above_the_lowest_kj_per_mol": 13.5}
{"conformer": "5", "shape": "C1-S2-C3-N4 35°; C3-N4-O5-C6 -171°; N4-O5-C6-C7 72°; O5-C6-C7-O8 63°; C6-C7-O8-H21 -174°", "energy_above_the_lowest_kj_per_mol": 15.3}